**Computed geometry (isolated molecules, Å, at the energy minimum)**

20
C8H8BrNO2
H -2.615 -0.053 -0.116
C -0.974 -0.676 -3.027
H 1.705 -0.554 1.577
O 2.105 0.996 3.535
H -3.040 -0.446 -2.507
C 0.583 -0.446 -1.174
N -0.266 -0.035 1.060
C -2.024 -0.447 -2.138
H 1.605 -0.462 -0.828
C 0.312 -0.671 -2.518
C 0.903 0.834 2.961
H -1.152 -0.852 -4.076
H 1.947 1.359 4.415
C -1.789 -0.223 -0.794
C 1.034 0.307 1.558
H 1.532 1.085 0.965
O -0.136 1.099 3.505
Br 1.768 -0.983 -3.684
H -1.019 0.390 1.579
C -0.479 -0.220 -0.293

Structure: O=C(O)CNc1cccc(Br)c1

15
C6H8O
H 0.103 0.917 1.909
H 2.847 -2.164 -0.145
C -1.996 1.861 0.726
C 0.948 -0.415 0.552
H -1.815 2.254 1.713
O -1.339 0.422 -1.046
H 1.731 -0.612 1.277
H -2.861 2.217 0.184
C 2.087 -2.004 -0.899
H 2.179 -2.555 -1.823
C -1.159 0.954 0.199
C 0.006 0.474 0.927
H 0.323 -1.009 -1.453
H -2.127 0.815 -1.428
C 1.071 -1.155 -0.691

Structure: C=C/C=C\C(=C)O

23
C8H12N2O
N 0.073 -0.622 0.449
H -3.040 -0.522 -1.602
H 1.475 -1.791 2.983
C -1.605 1.573 -1.894
H -0.231 -2.452 1.064
C -0.207 0.502 -0.229
H 0.459 2.497 -0.773
H -0.880 1.547 -2.715
H 2.493 2.359 0.600
C 1.403 -1.991 1.911
C 1.811 1.521 0.567
H -2.248 -1.238 -0.194
C 1.181 -0.682 1.186
O 0.372 -2.912 1.666
H 2.361 -2.412 1.592
H 2.973 0.271 1.895
C 2.085 0.365 1.287
N -1.388 0.521 -0.926
H -2.602 1.460 -2.310
C -2.079 -0.736 -1.142
C 0.667 1.604 -0.206
H -1.554 2.550 -1.419
H -1.515 -1.414 -1.790

Structure: CN(C)c1cccc(CO)n1

27
C14H11ClS
S -1.514 3.185 2.686
C -0.125 2.304 0.432
C 1.086 -2.376 -1.905
H 0.457 2.586 -0.439
C -1.613 4.873 2.961
C 1.111 -4.756 -2.193
C -0.963 5.584 1.993
H -0.701 -1.614 0.943
H -2.144 5.248 3.819
C -0.358 0.997 0.667
C -0.019 -3.794 -0.317
C 0.329 -2.505 -0.734
H 0.710 0.236 -1.046
H -0.942 0.704 1.534
H 2.060 -3.382 -3.536
C 0.128 -0.062 -0.181
H 1.376 -1.396 -2.260
C -0.587 3.406 1.246
C 1.477 -3.488 -2.633
C 0.364 -4.918 -1.035
H 0.090 -5.909 -0.706
H 0.185 5.101 0.161
H -0.908 6.661 1.982
Cl 1.593 -6.147 -3.102
C -0.114 -1.365 0.064
C -0.375 4.744 1.012
H -0.602 -3.916 0.586

Structure: Clc1ccc(/C=C/C=C/c2cccs2)cc1

27
C14H11ClS
Cl -5.060 3.643 -0.895
C 3.810 -2.375 1.835
C -3.298 0.088 -1.280
H -2.595 3.439 0.494
H 2.814 1.340 -0.400
C 0.989 0.334 -0.498
H -5.119 1.014 -1.961
C 0.165 -0.853 -0.393
H -1.644 -1.879 -0.519
H 0.690 -1.796 -0.309
C 2.714 -1.598 1.380
H 3.721 -3.200 2.524
C 5.002 -1.954 1.316
C 3.086 -0.596 0.512
C 2.292 0.422 -0.157
C -1.875 1.452 0.090
C -2.777 2.503 -0.012
S 4.796 -0.613 0.278
C -3.933 2.336 -0.762
C -4.207 1.130 -1.394
C -2.108 0.234 -0.558
H 1.697 -1.741 1.710
H 0.537 1.209 -0.949
H 5.984 -2.359 1.492
C -1.180 -0.899 -0.481
H -3.509 -0.854 -1.769
H -0.995 1.572 0.705

Structure: Clc1ccc(/C=C\C=C/c2cccs2)cc1

27
C14H11ClS
C -0.714 0.902 0.319
C 0.802 4.342 0.189
C 0.478 -4.205 -0.603
C -2.217 -1.088 0.478
H 2.463 5.788 -0.038
C -0.437 -4.399 0.423
H -0.024 5.015 0.366
C -0.586 2.244 0.337
H 4.044 3.726 -0.420
Cl 1.571 -5.480 -1.024
H -2.023 -3.518 1.552
H -3.202 -1.432 0.771
C -1.308 -3.371 0.753
C 2.984 3.704 -0.232
S 2.159 2.204 -0.156
H -0.464 -5.341 0.950
H -0.345 -1.069 -1.530
C 0.646 2.977 0.153
H -2.804 0.880 0.829
C 0.521 -3.007 -1.304
C -1.978 0.238 0.541
H 0.166 0.288 0.167
C 2.140 4.759 -0.030
C -0.356 -1.986 -0.959
C -1.272 -2.142 0.086
H -1.468 2.856 0.499
H 1.223 -2.883 -2.114

Structure: Clc1ccc(/C=C\C=C\c2cccs2)cc1